**Conformers, calculated (isolated molecules, atoms numbered as in the SMILES, hydrogens last, ±0.4 kJ/mol)**

COC(=O)c1c(C=O)ccc(S(N)(=O)=O)c1C(F)(F)F:

conformer  shape                                                                                              relative energy (kJ/mol)
1          C1-O2-C3-O4 -6°; O2-C3-C5-C6 114°; C5-C6-C7-O8 177°; C10-C11-S12-N13 104°; C11-S12-N13-H27 102°    0.00
2          C1-O2-C3-O4 3°; O2-C3-C5-C6 -75°; C5-C6-C7-O8 173°; C10-C11-S12-N13 105°; C11-S12-N13-H27 -127°    2.38
3          C1-O2-C3-O4 6°; O2-C3-C5-C6 80°; C5-C6-C7-O8 5°; C10-C11-S12-N13 -106°; C11-S12-N13-H27 -102°      3.20
4          C1-O2-C3-O4 -6°; O2-C3-C5-C6 114°; C5-C6-C7-O8 177°; C10-C11-S12-N13 -136°; C11-S12-N13-H27 -110°  4.20
5          C1-O2-C3-O4 3°; O2-C3-C5-C6 105°; C5-C6-C7-O8 -14°; C10-C11-S12-N13 -134°; C11-S12-N13-H27 -108°   7.69

CC(C)(C)Sc1cnc(F)c(CC(=O)O)n1:

conformer  shape                                                                                               relative energy (kJ/mol)
1          C1-C2-S5-C6 -76°; C2-S5-C6-C7 -145°; C9-C11-C12-C13 85°; C11-C12-C13-O14 1°; C12-C13-O15-H29 -180°  0.00
2          C1-C2-S5-C6 -78°; C2-S5-C6-C7 -142°; C9-C11-C12-C13 87°; C11-C12-C13-O14 4°; C12-C13-O15-H29 180°   0.03
3          C1-C2-S5-C6 -176°; C2-S5-C6-C7 173°; C9-C11-C12-C13 74°; C11-C12-C13-O14 4°; C12-C13-O15-H29 -180°  1.39
4          C1-C2-S5-C6 55°; C2-S5-C6-C7 -107°; C9-C11-C12-C13 82°; C11-C12-C13-O14 1°; C12-C13-O15-H29 -180°   1.54
5          C1-C2-S5-C6 65°; C2-S5-C6-C7 105°; C9-C11-C12-C13 -82°; C11-C12-C13-O14 -3°; C12-C13-O15-H29 180°   1.68

CC#CCC(=O)OC[Si](C)(C)C:

conformer  shape                                                                       relative energy (kJ/mol)
1          C3-C4-C5-O6 105°; C4-C5-O7-C8 172°; C5-O7-C8-Si9 -93°; O7-C8-Si9-C10 -61°   0.00
2          C3-C4-C5-O6 108°; C4-C5-O7-C8 171°; C5-O7-C8-Si9 -94°; O7-C8-Si9-C10 -59°   0.05
3          C3-C4-C5-O6 133°; C4-C5-O7-C8 179°; C5-O7-C8-Si9 -174°; O7-C8-Si9-C10 -61°  2.46
4          C3-C4-C5-O6 122°; C4-C5-O7-C8 178°; C5-O7-C8-Si9 -176°; O7-C8-Si9-C10 60°   2.74
5          C3-C4-C5-O6 0°; C4-C5-O7-C8 -180°; C5-O7-C8-Si9 -180°; O7-C8-Si9-C10 60°    3.59

CO[C@@H]1C[C@@H]1/C=C/C#N:

conformer  shape                               relative energy (kJ/mol)
1          C1-O2-C3-C4 155°; C4-C5-C6-C7 143°  0.00
2          C1-O2-C3-C4 156°; C4-C5-C6-C7 -25°  4.53
3          C1-O2-C3-C4 -83°; C4-C5-C6-C7 -26°  12.72

CO[C@@H]1C[C@H]1/C=C\C#N:

conformer  shape                               relative energy (kJ/mol)
1          C1-O2-C3-C4 155°; C4-C5-C6-C7 32°   0.00
2          C1-O2-C3-C4 155°; C4-C5-C6-C7 109°  0.84
3          C1-O2-C3-C4 -84°; C4-C5-C6-C7 33°   1.74
4          C1-O2-C3-C4 -83°; C4-C5-C6-C7 -28°  3.32

CC(C)(C)c1cnc(C(F)(F)F)c(O)n1:

conformer  shape                                                     relative energy (kJ/mol)
1          C1-C2-C5-C6 0°; N7-C8-C9-F10 -121°; C8-C13-O14-H26 180°   0.00
2          C1-C2-C5-C6 60°; N7-C8-C9-F10 120°; C8-C13-O14-H26 -180°  4.07
3          C1-C2-C5-C6 180°; N7-C8-C9-F10 53°; C8-C13-O14-H26 2°     13.97